## Proton affinities, computed (gas phase, 298.15 K, from a machine-learned potential, ±0.03 eV)

### CC(=O)OOC(=O)C[Si](C)(C)C

ion formed: atom; proton affinity (eV)
CC(=O)OOC(=[OH+])C[Si](C)(C)C: O; 8.670
CC(=[OH+])OOC(=O)C[Si](C)(C)C: O; 8.437

### CC(=O)OOC(=O)Cc1ccc(C(F)(F)F)cc1

CC(=O)OOC(=[OH+])Cc1ccc(C(F)(F)F)cc1: O; 8.336
CC(=[OH+])OOC(=O)Cc1ccc(C(F)(F)F)cc1: O; 8.316

### CC(=O)OOC(=O)Cc1ccc(Cl)cc1

CC(=O)OOC(=[OH+])Cc1ccc(Cl)cc1: O; 8.456
CC(=[OH+])OOC(=O)Cc1ccc(Cl)cc1: O; 8.410

### CC(=O)OOC(=O)Cc1ccc(F)cc1

CC(=O)OOC(=[OH+])Cc1ccc(F)cc1: O; 8.466
CC(=[OH+])OOC(=O)Cc1ccc(F)cc1: O; 8.408